## Geometry of CC(C)N=O, C3H7NO (calculated, isolated molecules, Å, at the energy minimum)

Rotational constants (GHz): 7.863, 4.105, 3.023

12
C3H7NO
O -0.450 2.353 -0.873
N -0.383 1.577 0.049
H 1.602 -1.145 0.190
H 1.078 -0.082 1.502
H -2.041 -0.435 -0.548
C -1.143 -0.711 0.002
H -0.890 -1.741 -0.241
C 1.275 -0.135 0.432
H -1.358 -0.650 1.069
H 0.207 0.211 -1.427
H 2.084 0.555 0.196
C 0.019 0.201 -0.352